# Reaction thermochemistry (computed, gas phase, 298.15 K, machine-learned potential, ±3 kJ/mol)

reaction: type; reaction enthalpy (kJ/mol); Gibbs energy of reaction (kJ/mol)
COC(=O)CCC(C)NC(C)=O + O ⇌ CC(=O)NC(C)CCC(=O)O + CO: hydrolysis of the C(=O)-O bond; 21; 15
COC(=O)CCC(C)NC(C)=O + O ⇌ CC(=O)O + COC(=O)CCC(C)N: hydrolysis of the C(=O)-N bond; 28; 23
COC(=O)CCC(C)NC(C)=O + ClCl ⇌ COC(=O)C(Cl)CC(C)NC(C)=O + Cl: chlorination of a saturated carbon; -109; -103
COC(=O)CCC(C)NC(C)=O + ClCl ⇌ CC(=O)NC(C)CCC(=O)OCCl + Cl: chlorination of a saturated carbon; -119; -115
COC(=O)CCC(C)NC(C)=O + C ⇌ CCCC(=O)OC + CCNC(C)=O: exchange of groups with methane; 32; 18
COC(=O)CCC(C)NC(C)=O + C ⇌ CCC(C)NC(C)=O + COC(C)=O: exchange of groups with methane; 21; 5
N#CC1CCC(=O)C(c2ccccc2)C1 + O[N+](=O)[O-] ⇌ N#CC1CCC(=O)C(c2ccc([N+](=O)[O-])cc2)C1 + O: nitration of the aromatic ring with nitric acid; -128; -121
N#CC1CCC(=O)C(c2ccccc2)C1 + C ⇌ C#N + CC1CCC(=O)C(c2ccccc2)C1: exchange of groups with methane; 36; 34
N#CC1CCC(=O)C(c2ccccc2)C1 + ClCl ⇌ N#CC1(Cl)CCC(=O)C(c2ccccc2)C1 + Cl: chlorination of a saturated carbon; -110; -107
N#CC1CCC(=O)C(c2ccccc2)C1 + CN ⇌ CN=C1CCC(C#N)CC1c1ccccc1 + O: imine formation with methylamine; 0; 5
N#CC1CCC(=O)C(c2ccccc2)C1 + [H][H] ⇌ N#CC1CCC(O)C(c2ccccc2)C1: hydrogenation of the C=O bond; -76; -38
N#CC1CCC(=O)C(c2ccccc2)C1 + ClCl ⇌ N#CC1CCC(=O)C(c2ccc(Cl)cc2)C1 + Cl: chlorination of the aromatic ring; -123; -120
N#CC1CCC(=O)C(c2ccccc2)C1 + O ⇌ NC(=O)C1CCC(=O)C(c2ccccc2)C1: addition of water to the C≡N bond; -71; -23
N#CC1CCC(=O)C(c2ccccc2)C1 + ClCl ⇌ N#CC1CCC(=O)C(c2cccc(Cl)c2)C1 + Cl: chlorination of the aromatic ring; -123; -121
CC(C)C1CC(N(C)C)CO1 + C ⇌ CC + CCC1CC(N(C)C)CO1: exchange of groups with methane; 18; 13
CC(C)C1CC(N(C)C)CO1 + ClCl ⇌ CC(CCl)C1CC(N(C)C)CO1 + Cl: chlorination of a saturated carbon; -120; -120
CC(C)C1CC(N(C)C)CO1 + ClCl ⇌ CC(C)C1CC(N(C)C)C(Cl)O1 + Cl: chlorination of a saturated carbon; -144; -141
CC(=O)OCCCC#N + C ⇌ CCCC#N + COC(C)=O: exchange of groups with methane; 21; 10
CC(=O)OCCCC#N + O ⇌ CC(=O)O + N#CCCCO: hydrolysis of the C(=O)-O bond; 14; 8
CC(=O)OCCCC#N + ClCl ⇌ CC(=O)OC(Cl)CCC#N + Cl: chlorination of a saturated carbon; -125; -123
CC(=O)OCCCC#N + C ⇌ CC + N#CCCCOC=O: exchange of groups with methane; 42; 41
CC(=O)OCCCC#N + O ⇌ CC(=O)OCCCC(N)=O: addition of water to the C≡N bond; -80; -30
CC(=O)OCCCC#N + ClCl ⇌ CC(=O)OCC(Cl)CC#N + Cl: chlorination of a saturated carbon; -119; -113
CNC1CCC2CCCC21C + ClCl ⇌ CNC1CCC2C(Cl)CCC12C + Cl: chlorination of a saturated carbon; -131; -128
CNC1CCC2CCCC21C + ClCl ⇌ CNC1(Cl)CCC2CCCC21C + Cl: chlorination of a saturated carbon; -155; -150
CCC1CCN(CO)C(=O)C1 + C ⇌ CC + CC1CCN(CO)C(=O)C1: exchange of groups with methane; 9; 6
CCC1CCN(CO)C(=O)C1 + ClCl ⇌ CCC1(Cl)CCN(CO)C(=O)C1 + Cl: chlorination of a saturated carbon; -137; -132
CCC1CCN(CO)C(=O)C1 ⇌ CCC1CCN(C=O)C(=O)C1 + [H][H]: loss of hydrogen from the alcohol; 41; 4
CCC1CCN(CO)C(=O)C1 + ClCl ⇌ CCC1CC(=O)N(CO)C(Cl)C1 + Cl: chlorination of a saturated carbon; -136; -134